Conformers of C#Cc1c(C(=O)OC)[nH]c2c1[C@@H](F)CC2, calculated (isolated molecules, atoms numbered as in the SMILES, hydrogens last, machine-learned potential, ±0.4 kJ/mol)

conformer: shape, relative energy (kJ/mol)
1: C3-C4-C5-O6 179°; C4-C5-O7-C8 -180°, 0.00
2: C3-C4-C5-O6 -1°; C4-C5-O7-C8 180°, 7.24